**Conformers (computed, gas phase, atoms numbered as in the SMILES, hydrogens last, ±0.4 kJ/mol)**

COCC(=O)/C=C/Cl

conformer	shape	energy above the lowest (kJ/mol)
1	C1-O2-C3-C4 180°; O2-C3-C4-O5 179°; C3-C4-C6-C7 179°	0.0
2	C1-O2-C3-C4 72°; O2-C3-C4-O5 -152°; C3-C4-C6-C7 -178°	0.6
3	C1-O2-C3-C4 68°; O2-C3-C4-O5 -138°; C3-C4-C6-C7 3°	1.4
4	C1-O2-C3-C4 -74°; O2-C3-C4-O5 2°; C3-C4-C6-C7 180°	4.0
5	C1-O2-C3-C4 177°; O2-C3-C4-O5 -141°; C3-C4-C6-C7 1°	4.8

COCC(=O)/C=C\Cl

conformer	shape	energy above the lowest (kJ/mol)
1	C1-O2-C3-C4 -179°; O2-C3-C4-O5 177°; C3-C4-C6-C7 -179°	0.0
2	C1-O2-C3-C4 -77°; O2-C3-C4-O5 2°; C3-C4-C6-C7 -1°	0.4
3	C1-O2-C3-C4 72°; O2-C3-C4-O5 -151°; C3-C4-C6-C7 -171°	0.5
4	C1-O2-C3-C4 -172°; O2-C3-C4-O5 -137°; C3-C4-C6-C7 32°	2.2
5	C1-O2-C3-C4 -69°; O2-C3-C4-O5 135°; C3-C4-C6-C7 -30°	3.7